# Reaction thermochemistry, calculated (isolated molecules, 298.15 K, ±2 kJ/mol)

reaction	heat of reaction (kJ/mol)	ΔG (kJ/mol)
NCOCF + chlorine (ClCl) ⇌ NC(Cl)OCF + hydrogen chloride (Cl)	-132	-130
NCOCF + chlorine (ClCl) ⇌ NCOC(F)Cl + hydrogen chloride (Cl)	-132	-130
OOC1CCCC1 ⇌ cyclopentanone (O=C1CCCC1) + water (O)	-265	-308
OOC1CCCC1 + chlorine (ClCl) ⇌ OOC1CCC(Cl)C1 + hydrogen chloride (Cl)	-134	-130
OOC1CCCC1 + dimethyl sulfide (CSC) ⇌ hydroxycyclopentane (OC1CCCC1) + dimethyl sulfoxide (CS(C)=O)	-185	-184
OOC1CCCC1 + hydrogen ([H][H]) ⇌ hydroxycyclopentane (OC1CCCC1) + water (O)	-313	-323
O=C(CBr)NCCl + chlorine (ClCl) ⇌ O=C(NCCl)C(Cl)Br + hydrogen chloride (Cl)	-97	-94
O=C(CBr)NCCl + ammonia (N) ⇌ NCC(=O)NCCl + hydrogen bromide (Br)	5	7
O=C(CBr)NCCl + water (O) ⇌ O=C(CBr)NCO + hydrogen chloride (Cl)	3	6
O=C(CBr)NCCl + water (O) ⇌ NCCl + O=C(O)CBr	20	15
NC1CNCCCO1 + chlorine (ClCl) ⇌ NC1(Cl)CNCCCO1 + hydrogen chloride (Cl)	-151	-147
NC1CNCCCO1 + chlorine (ClCl) ⇌ NC1CNCC(Cl)CO1 + hydrogen chloride (Cl)	-136	-134
C#CC=CCF + hydrogen bromide (Br) ⇌ C#CC(Br)CCF	-57	-12
C#CC=CCF + chlorine (ClCl) ⇌ C#CC=CC(F)Cl + hydrogen chloride (Cl)	-127	-124
C#CC=CCF + hydrogen ([H][H]) ⇌ C#CCCCF	-120	-84
C#CC=CCF + hydrogen chloride (Cl) ⇌ C#CCC(Cl)CF	-55	-10
CSCSCCl + chlorine (ClCl) ⇌ CSC(Cl)SCCl + hydrogen chloride (Cl)	-108	-106
CSCSCCl + hydrogen peroxide (OO) ⇌ CS(=O)CSCCl + water (O)	-215	-208
CSCSCCl + hydrogen peroxide (OO) ⇌ CSCS(=O)CCl + water (O)	-202	-196
CSCSCCl + chlorine (ClCl) ⇌ ClCSCSCCl + hydrogen chloride (Cl)	-115	-109